**Reaction energies (calculated, gas phase, 298.15 K, machine-learned potential, ±3 kJ/mol)**

| reaction | type | reaction enthalpy (kJ/mol) |
| --- | --- | --- |
| CC(=O)NC(C)(C)CCN + methane, C ⇌ CC(=O)NC(C)C + CCCN | exchange of groups with methane | 20 |
| CC(=O)NC(C)(C)CCN + water, O ⇌ acetic acid, CC(=O)O + CC(C)(N)CCN | hydrolysis of the C(=O)-N bond | 18 |
| CC(=O)NC(C)(C)CCN + methane, C ⇌ ethane, CC + CC(=O)NC(C)CCN | exchange of groups with methane | 10 |
| CC(=O)NC(C)(C)CCN + chlorine, ClCl ⇌ CC(=O)NC(C)(C)C(Cl)CN + hydrogen chloride, Cl | chlorination of a saturated carbon | -131 |
| CC(=O)NC(C)(C)CCN + chlorine, ClCl ⇌ CC(=O)NC(C)(C)CC(N)Cl + hydrogen chloride, Cl | chlorination of a saturated carbon | -147 |
| COC(=O)c1cccc(S(=O)(=O)NCCN)c1 + nitric acid, O[N+](=O)[O-] ⇌ COC(=O)c1cc(S(=O)(=O)NCCN)ccc1[N+](=O)[O-] + water, O | nitration of the aromatic ring with nitric acid | -90 |
| COC(=O)c1cccc(S(=O)(=O)NCCN)c1 + methane, C ⇌ methyl formate, COC=O + Cc1cccc(S(=O)(=O)NCCN)c1 | exchange of groups with methane | 38 |
| COC(=O)c1cccc(S(=O)(=O)NCCN)c1 + chlorine, ClCl ⇌ COC(=O)c1cccc(S(=O)(=O)NC(Cl)CN)c1 + hydrogen chloride, Cl | chlorination of a saturated carbon | -136 |
| COC(=O)c1cccc(S(=O)(=O)NCCN)c1 + chlorine, ClCl ⇌ NCCNS(=O)(=O)c1cccc(C(=O)OCCl)c1 + hydrogen chloride, Cl | chlorination of a saturated carbon | -106 |
| COC(=O)c1cccc(S(=O)(=O)NCCN)c1 + water, O ⇌ methanol, CO + NCCNS(=O)(=O)c1cccc(C(=O)O)c1 | hydrolysis of the C(=O)-O bond | 23 |
| COC(=O)c1cccc(S(=O)(=O)NCCN)c1 + methane, C ⇌ CCNS(=O)(=O)c1cccc(C(=O)OC)c1 + methylamine, CN | exchange of groups with methane | 28 |
| COC(=O)c1cccc(S(=O)(=O)NCCN)c1 + nitric acid, O[N+](=O)[O-] ⇌ COC(=O)c1cccc(S(=O)(=O)NCCN)c1[N+](=O)[O-] + water, O | nitration of the aromatic ring with nitric acid | -78 |
| COC(=O)c1cccc(S(=O)(=O)NCCN)c1 + chlorine, ClCl ⇌ COC(=O)c1ccc(Cl)c(S(=O)(=O)NCCN)c1 + hydrogen chloride, Cl | chlorination of the aromatic ring | -105 |
| CC(=O)NCNC(=O)NC[N+](=O)[O-] + chlorine, ClCl ⇌ CC(=O)NC(Cl)NC(=O)NC[N+](=O)[O-] + hydrogen chloride, Cl | chlorination of a saturated carbon | -119 |
| CC(=O)NCNC(=O)NC[N+](=O)[O-] + water, O ⇌ CC(=O)NCNC(=O)O + NC[N+](=O)[O-] | hydrolysis of the C(=O)-N bond | 15 |
| CC(=O)NCNC(=O)NC[N+](=O)[O-] + 3 hydrogen, [H][H] ⇌ CC(=O)NCNC(=O)NCN + 2 water, O | reduction of the nitro group with hydrogen | -443 |
| CC(=O)NCNC(=O)NC[N+](=O)[O-] + water, O ⇌ acetic acid, CC(=O)O + NCNC(=O)NC[N+](=O)[O-] | hydrolysis of the C(=O)-N bond | 28 |
| CC(=O)NCNC(=O)NC[N+](=O)[O-] + methane, C ⇌ ethane, CC + O=CNCNC(=O)NC[N+](=O)[O-] | exchange of groups with methane | 39 |
| CC(=O)NCNC(=O)NC[N+](=O)[O-] + chlorine, ClCl ⇌ CC(=O)NCNC(=O)NC(Cl)[N+](=O)[O-] + hydrogen chloride, Cl | chlorination of a saturated carbon | -101 |